Conformers of N[C@]1(S(N)(=O)=O)CC[C@H]2CCCC[C@@H]2[C@@H](CO)C1, computed (gas phase, atoms numbered as in the SMILES, hydrogens last, machine-learned potential, ±0.4 kJ/mol)

conformer: shape | ΔE (kJ/mol)
1: H19-N1-C2-S3 65°; N1-C2-S3-N4 -178°; C2-S3-N4-H21 114°; C14-C15-C16-O17 57°; C15-C16-O17-H40 69°; C8 on C9 equatorial; C15 on C14 equatorial | 0.0
2: H19-N1-C2-S3 -62°; N1-C2-S3-N4 61°; C2-S3-N4-H21 109°; C14-C15-C16-O17 -177°; C15-C16-O17-H40 65°; C8 on C9 equatorial; C15 on C14 equatorial | 4.2
3: H19-N1-C2-S3 56°; N1-C2-S3-N4 56°; C2-S3-N4-H21 109°; C14-C15-C16-O17 -166°; C15-C16-O17-H40 71°; C8 on C9 equatorial; C15 on C14 equatorial | 6.2
4: H19-N1-C2-S3 -56°; N1-C2-S3-N4 -58°; C2-S3-N4-H21 -114°; C14-C15-C16-O17 -176°; C15-C16-O17-H40 63°; C8 on C9 equatorial; C15 on C14 equatorial | 6.4
5: H19-N1-C2-S3 -57°; N1-C2-S3-N4 60°; C2-S3-N4-H21 -127°; C14-C15-C16-O17 65°; C15-C16-O17-H40 -67° | 16.7